Conformers, calculated (gas phase, atoms numbered as in the SMILES, hydrogens last, ±0.1 kcal/mol)

c1ncc(C2CC2)o1

conformer  shape            relative energy (kcal/mol)
1          C3-C4-C5-C6 21°  0.00
2          C3-C4-C5-C6 35°  1.18

CC(=O)N1CCN(C(=O)O)CC1

conformer  shape                                                   relative energy (kcal/mol)
1          C1-C2-N4-C5 5°; C6-N7-C8-O9 4°; N7-C8-O10-H20 -179°     0.00
2          C1-C2-N4-C5 -11°; C6-N7-C8-O9 4°; N7-C8-O10-H20 -179°   0.03
3          C1-C2-N4-C5 -177°; C6-N7-C8-O9 -4°; N7-C8-O10-H20 179°  0.27
4          C1-C2-N4-C5 1°; C6-N7-C8-O9 -4°; N7-C8-O10-H20 179°     2.86
5          C1-C2-N4-C5 -176°; C6-N7-C8-O9 4°; N7-C8-O10-H20 -179°  3.19

NC[C@@H](N)C(=O)NCO

conformer  shape                                                                                                                                                                                        relative energy (kcal/mol)
1          H10-N1-C2-C3 -165°; N1-C2-C3-N4 60°; C2-C3-N4-H15 -158°; C2-C3-C5-O6 72°; C3-C5-N7-C8 173°; hydrogen bond O9-H···O6 2.25 Å                                                                   0.00
2          H10-N1-C2-C3 -68°; N1-C2-C3-N4 170°; C2-C3-N4-H15 -87°; C2-C3-C5-O6 -149°; C3-C5-N7-C8 175°; hydrogen bond N4-H···O6 2.15 Å; hydrogen bond N7-H···N1 2.02 Å; hydrogen bond O9-H···O6 2.27 Å  1.24
3          H10-N1-C2-C3 162°; N1-C2-C3-N4 59°; C2-C3-N4-H15 46°; C2-C3-C5-O6 41°; C3-C5-N7-C8 -174°; hydrogen bond O9-H···O6 2.29 Å                                                                     1.98
4          H10-N1-C2-C3 -165°; N1-C2-C3-N4 177°; C2-C3-N4-H15 55°; C2-C3-C5-O6 -17°; C3-C5-N7-C8 11°; hydrogen bond O9-H···N4 2.00 Å                                                                    2.79
5          H10-N1-C2-C3 -46°; N1-C2-C3-N4 -165°; C2-C3-N4-H15 -163°; C2-C3-C5-O6 96°; C3-C5-N7-C8 -178°; hydrogen bond O9-H···O6 2.29 Å                                                                 4.38

C[C@@H](Cc1ccc(C#N)cc1)N=O

conformer  shape                                                      relative energy (kcal/mol)
1          C1-C2-C3-C4 -176°; C2-C3-C4-C5 86°; C1-C2-N12-O13 114°     0.00
2          C1-C2-C3-C4 -65°; C2-C3-C4-C5 -76°; C1-C2-N12-O13 123°     0.10
3          C1-C2-C3-C4 55°; C2-C3-C4-C5 82°; C1-C2-N12-O13 2°         0.14
4          C1-C2-C3-C4 -169°; C2-C3-C4-C5 -102°; C1-C2-N12-O13 -109°  0.46
5          C1-C2-C3-C4 48°; C2-C3-C4-C5 80°; C1-C2-N12-O13 99°        0.96